**Reaction thermochemistry, computed (isolated molecules, 298.15 K, ±0.03 eV)**

reaction: type | heat of reaction (eV)
- COC(=O)CC(C)SC + C (methane) → COC(C)=O (methyl acetate) + CSC(C)C: exchange of groups with methane | 0.099
- COC(=O)CC(C)SC + ClCl (chlorine) → COC(=O)C(Cl)C(C)SC + Cl (hydrogen chloride): chlorination of a saturated carbon | -1.164
- COC(=O)CC(C)SC + OO (hydrogen peroxide) → COC(=O)CC(C)S(C)=O + O (water): oxidation of the sulfur atom with hydrogen peroxide | -2.289
- COC(=O)CC(C)SC + ClCl (chlorine) → CSC(C)CC(=O)OCCl + Cl (hydrogen chloride): chlorination of a saturated carbon | -1.227
- COC(=O)CC(C)SC + C (methane) → CCC(C)SC + COC=O (methyl formate): exchange of groups with methane | 0.421
- COC(=O)CC(C)SC + O (water) → CO (methanol) + CSC(C)CC(=O)O: hydrolysis of the C(=O)-O bond | 0.213
- O=S(=O)(O)OC1CCCCC1 + ClCl (chlorine) → O=S(=O)(O)OC1CCCC(Cl)C1 + Cl (hydrogen chloride): chlorination of a saturated carbon | -1.340
- O=S(=O)(O)OC1CCCCC1 + ClCl (chlorine) → O=S(=O)(O)OC1(Cl)CCCCC1 + Cl (hydrogen chloride): chlorination of a saturated carbon | -1.222
- O=S(=O)(O)OC1CCCCC1 + O (water) → O=S(=O)(O)O + OC1CCCCC1 (cyclohexanol): hydrolysis of the sulfonate or sulfate | 0.275
- C=CC(=C)C(=O)OC + [H][H] (hydrogen) → C=C(CC)C(=O)OC: hydrogenation of the C=C bond | -1.289
- C=CC(=C)C(=O)OC + [H][H] (hydrogen) → C=CC(C)C(=O)OC: hydrogenation of the C=C bond | -1.175
- C=CC(=C)C(=O)OC + Br (hydrogen bromide) → C=C(C(=O)OC)C(C)Br: addition of hydrogen bromide to the C=C bond | -0.733
- C=CC(=C)C(=O)OC + BrBr (bromine) → C=CC(Br)(CBr)C(=O)OC: addition of bromine to the C=C bond | -0.957
- C=CC(=C)C(=O)OC + C (methane) → C=CC (propene) + C=CC(=O)OC: exchange of groups with methane | 0.241
- C=CC(=C)C(=O)OC + BrBr (bromine) → C=C(C(=O)OC)C(Br)CBr: addition of bromine to the C=C bond | -1.148
- C=CC(=C)C(=O)OC + C=C (ethylene) → COC(=O)C1=CCCCC1: Diels-Alder reaction with ethylene | -1.932
- C=CC(=C)C(=O)OC + C=CC=C (1,3-butadiene) → C=CC1(C(=O)OC)CC=CCC1: Diels-Alder reaction with 1,3-butadiene | -1.586
- O=C(OCCO)C(O)S + O (water) → O=C(O)C(O)S + OCCO (ethylene glycol): hydrolysis of the C(=O)-O bond | 0.177
- O=C(OCCO)C(O)S → O=CCOC(=O)C(O)S + [H][H] (hydrogen): loss of hydrogen from the alcohol | 0.872
- O=C(OCCO)C(O)S → O=C(S)C(=O)OCCO + [H][H] (hydrogen): loss of hydrogen from the alcohol | 0.636
- O=C(OCCO)C(O)S + C (methane) → CCO (ethanol) + COC(=O)C(O)S: exchange of groups with methane | 0.224
- O=C(OCCO)C(O)S + C (methane) → CC(=O)OCCO + OCS: exchange of groups with methane | 0.103
- O=C(OCCO)C(O)S + ClCl (chlorine) → O=C(OCC(O)Cl)C(O)S + Cl (hydrogen chloride): chlorination of a saturated carbon | -1.423
- O=C(OCCO)C(O)S → C=COC(=O)C(O)S + O (water): loss of water | 0.403
- O=C(OCCO)C(O)S + ClCl (chlorine) → O=C(OC(Cl)CO)C(O)S + Cl (hydrogen chloride): chlorination of a saturated carbon | -1.288
- C=C(C)C(C)OO + [H][H] (hydrogen) → CC(C)C(C)OO: hydrogenation of the C=C bond | -1.221
- C=C(C)C(C)OO + CSC (dimethyl sulfide) → C=C(C)C(C)O + CS(C)=O (dimethyl sulfoxide): oxidation of dimethyl sulfide by the hydroperoxide | -1.954
- C=C(C)C(C)OO + Br (hydrogen bromide) → CC(OO)C(C)(C)Br: addition of hydrogen bromide to the C=C bond | -0.743
- C=C(C)C(C)OO + Br (hydrogen bromide) → CC(CBr)C(C)OO: addition of hydrogen bromide to the C=C bond | -0.671
- C=C(C)C(C)OO + C (methane) → C=C(C)C (isobutene) + CCOO: exchange of groups with methane | 0.227
- C=C(C)C(C)OO + C (methane) → C=CC(C)OO + CC (ethane): exchange of groups with methane | 0.255
- C=C(C)C(C)OO + Cl (hydrogen chloride) → CC(OO)C(C)(C)Cl: addition of hydrogen chloride to the C=C bond | -0.682
- C=C(C)C(C)OO + ClCl (chlorine) → C=C(C)C(C)(Cl)OO + Cl (hydrogen chloride): chlorination of a saturated carbon | -1.421
- O=C=C(CC1CCC1)C(=O)O + [H][H] (hydrogen) → CCC(C)CC(=C=O)C(=O)O: opening of the four-membered ring with hydrogen | -1.520
- O=C=C(CC1CCC1)C(=O)O + ClCl (chlorine) → O=C=C(CC1(Cl)CCC1)C(=O)O + Cl (hydrogen chloride): chlorination of a saturated carbon | -1.498
- O=C=C(CC1CCC1)C(=O)O + [H][H] (hydrogen) → CCCCCC(=C=O)C(=O)O: opening of the four-membered ring with hydrogen | -1.430
- O=C=C(CC1CCC1)C(=O)O + CO (methanol) → COC(=O)C(=C=O)CC1CCC1 + O (water): esterification with methanol | -0.209
- O=C=C(CC1CCC1)C(=O)O + C (methane) → CC(=C=O)C(=O)O + CC1CCC1 (methylcyclobutane): exchange of groups with methane | 0.171
- O=C=C(CC1CCC1)C(=O)O + C (methane) → CC(=O)O (acetic acid) + O=C=CCC1CCC1: exchange of groups with methane | 0.365
- O=C=C(CC1CCC1)C(=O)O + CN (methylamine) → CNC(=O)C(=C=O)CC1CCC1 + O (water): condensation of the acid with methylamine | -0.191
- O=C=C(CC1CCC1)C(=O)O + ClCl (chlorine) → O=C=C(CC1CC(Cl)C1)C(=O)O + Cl (hydrogen chloride): chlorination of a saturated carbon | -1.369